Proton affinities, calculated (isolated molecules, 298.15 K, ±2 kJ/mol)

C=C(C)COC(=O)C=CP(C)C

| ion formed | atom | proton affinity (kJ/mol) |
| --- | --- | --- |
| C=C(C)COC(=O)C=C[PH+](C)C | P | 970.2 |
| C=C(C)COC(=[OH+])C=CP(C)C | O | 894.8 |

CC(=O)OCNC(=O)c1cccc(N)c1

| ion formed | atom | proton affinity (kJ/mol) |
| --- | --- | --- |
| CC(=O)OCNC(=[OH+])c1cccc(N)c1 | O | 931.7 |
| CC(=O)OCNC(=O)c1cccc([NH3+])c1 | N | 884.9 |

C#CC1C(NO)CCC1C(=O)O

| ion formed | atom | proton affinity (kJ/mol) |
| --- | --- | --- |
| C#CC1C([NH2+]O)CCC1C(=O)O | N | 925.1 |

FC(F)(F)c1cnccc1Br

| ion formed | atom | proton affinity (kJ/mol) |
| --- | --- | --- |
| FC(F)(F)c1c[nH+]ccc1Br | N | 887.5 |